A relaxed molecule: calculated positions (Å); atoms in the order of the SMILES, hydrogens last

C=C[C@@H](C#N)N/C=C\C

Bonds of each atom but hydrogen, with their lengths:
C1: C2 1.329, H10 1.082, H11 1.079
C2: C1 1.329, C3 1.504, H12 1.082
C3: C2 1.504, C4 1.481, N6 1.453, H13 1.092
C4: C3 1.481, N5 1.156
N5: C4 1.156
N6: C3 1.453, C7 1.403, H14 1.011
C7: N6 1.403, C8 1.336, H15 1.082
C8: C7 1.336, C9 1.496, H16 1.081
C9: C8 1.496, H17 1.089, H18 1.090, H19 1.091

Angles: C1–C2–C3 125°, C2–C3–C4 112°, C2–C3–N6 110°, C4–C3–N6 112°, C3–C4–N5 178°, C3–N6–C7 116°, N6–C7–C8 126°, C7–C8–C9 126°

atom x y z
C1 2.369 -2.177 0.683
C2 2.209 -0.961 0.170
C3 1.053 -0.528 -0.690
C4 0.141 -1.656 -0.987
N5 -0.601 -2.520 -1.188
N6 0.368 0.589 -0.063
C7 -0.597 1.242 -0.844
C8 -1.776 1.702 -0.416
C9 -2.330 1.536 0.964
H10 1.658 -2.971 0.495
H11 3.224 -2.405 1.301
H12 2.921 -0.171 0.369
H13 1.437 -0.170 -1.648
H14 0.038 0.346 0.861
H15 -0.286 1.406 -1.867
H16 -2.369 2.258 -1.129
H17 -3.399 1.334 0.924
H18 -1.865 0.709 1.501
H19 -2.192 2.437 1.563